Conformers (computed, isolated molecules, atoms numbered as in the SMILES, hydrogens last, from a machine-learned potential, ±0.004 eV)

**ON[C@H]1CC[C@H]2NCC[C@]21OC(F)(F)F**

| conformer | shape | ΔE (eV) |
| --- | --- | --- |
| 1 | H16-O1-N2-C3 -127°; O1-N2-C3-C4 73°; C9-C10-O11-C12 169°; C10-O11-C12-F13 42° | 0.000 |
| 2 | H16-O1-N2-C3 -127°; O1-N2-C3-C4 75°; C9-C10-O11-C12 -147°; C10-O11-C12-F13 -39° | 0.021 |
| 3 | H16-O1-N2-C3 126°; O1-N2-C3-C4 167°; C9-C10-O11-C12 -37°; C10-O11-C12-F13 -162° | 0.032 |
| 4 | H16-O1-N2-C3 122°; O1-N2-C3-C4 63°; C9-C10-O11-C12 80°; C10-O11-C12-F13 -171° | 0.038 |
| 5 | H16-O1-N2-C3 123°; O1-N2-C3-C4 62°; C9-C10-O11-C12 170°; C10-O11-C12-F13 -80° | 0.064 |

**ON[C@H]1CC[C@H]2NCC[C@@]21OC(F)(F)F**

| conformer | shape | ΔE (eV) |
| --- | --- | --- |
| 1 | H16-O1-N2-C3 119°; O1-N2-C3-C4 166°; C9-C10-O11-C12 -39°; C10-O11-C12-F13 -41° | 0.000 |
| 2 | H16-O1-N2-C3 127°; O1-N2-C3-C4 54°; C9-C10-O11-C12 -34°; C10-O11-C12-F13 -167° | 0.085 |
| 3 | H16-O1-N2-C3 -126°; O1-N2-C3-C4 180°; C9-C10-O11-C12 -27°; C10-O11-C12-F13 70° | 0.118 |
| 4 | H16-O1-N2-C3 126°; O1-N2-C3-C4 63°; C9-C10-O11-C12 -78°; C10-O11-C12-F13 28° | 0.171 |

**ON[C@H]1CC[C@@H]2NCC[C@]12OC(F)(F)F**

| conformer | shape | ΔE (eV) |
| --- | --- | --- |
| 1 | H16-O1-N2-C3 -128°; O1-N2-C3-C4 -178°; C9-C10-O11-C12 78°; C10-O11-C12-F13 -160° | 0.000 |
| 2 | H16-O1-N2-C3 -113°; O1-N2-C3-C4 -51°; C9-C10-O11-C12 -52°; C10-O11-C12-F13 -152° | 0.050 |
| 3 | H16-O1-N2-C3 -126°; O1-N2-C3-C4 84°; C9-C10-O11-C12 41°; C10-O11-C12-F13 -80° | 0.081 |
| 4 | H16-O1-N2-C3 119°; O1-N2-C3-C4 172°; C9-C10-O11-C12 39°; C10-O11-C12-F13 -79° | 0.104 |
| 5 | H16-O1-N2-C3 -123°; O1-N2-C3-C4 168°; C9-C10-O11-C12 -41°; C10-O11-C12-F13 -159° | 0.126 |

**ON[C@H]1CC[C@@H]2NCC[C@@]12OC(F)(F)F**

| conformer | shape | ΔE (eV) |
| --- | --- | --- |
| 1 | H16-O1-N2-C3 130°; O1-N2-C3-C4 161°; C9-C10-O11-C12 51°; C10-O11-C12-F13 -83° | 0.000 |
| 2 | H16-O1-N2-C3 127°; O1-N2-C3-C4 -68°; C9-C10-O11-C12 52°; C10-O11-C12-F13 157° | 0.046 |
| 3 | H16-O1-N2-C3 122°; O1-N2-C3-C4 62°; C9-C10-O11-C12 88°; C10-O11-C12-F13 87° | 0.117 |
| 4 | H16-O1-N2-C3 128°; O1-N2-C3-C4 161°; C9-C10-O11-C12 87°; C10-O11-C12-F13 -154° | 0.125 |
| 5 | H16-O1-N2-C3 127°; O1-N2-C3-C4 -67°; C9-C10-O11-C12 52°; C10-O11-C12-F13 157° | 0.158 |

**ON[C@H]1CCC[C@H](O[C@@H]2CO[C@H]3CCCN[C@H]3C2)[C@H](C(F)(F)F)C1**

| conformer | shape | ΔE (eV) |
| --- | --- | --- |
| 1 | H25-O1-N2-C3 121°; O1-N2-C3-C4 162°; C6-C7-O8-C9 87°; C7-O8-C9-C10 -157°; C7-C19-C20-F21 51° | 0.000 |
| 2 | H25-O1-N2-C3 122°; O1-N2-C3-C4 162°; C6-C7-O8-C9 116°; C7-O8-C9-C10 -80°; C7-C19-C20-F21 -67° | 0.063 |
| 3 | H25-O1-N2-C3 -128°; O1-N2-C3-C4 -51°; C6-C7-O8-C9 87°; C7-O8-C9-C10 -96°; C7-C19-C20-F21 -58° | 0.109 |

**ON[C@H]1CCC[C@H](O[C@@H]2CO[C@H]3CCCN[C@@H]3C2)[C@H](C(F)(F)F)C1**

| conformer | shape | ΔE (eV) |
| --- | --- | --- |
| 1 | H25-O1-N2-C3 -126°; O1-N2-C3-C4 68°; C6-C7-O8-C9 119°; C7-O8-C9-C10 -80°; C7-C19-C20-F21 53°; O8 on C9 equatorial; C13 on C12 equatorial; N16 on C17 equatorial; O11 on C12 equatorial; C18 on C17 equatorial | 0.000 |
| 2 | H25-O1-N2-C3 -127°; O1-N2-C3-C4 -52°; C6-C7-O8-C9 70°; C7-O8-C9-C10 -173°; C7-C19-C20-F21 -79°; O8 on C9 equatorial; C13 on C12 equatorial; N16 on C17 equatorial; O11 on C12 equatorial; C18 on C17 equatorial | 0.150 |
| 3 | H25-O1-N2-C3 -125°; O1-N2-C3-C4 -176°; C6-C7-O8-C9 126°; C7-O8-C9-C10 -79°; C7-C19-C20-F21 50°; O8 on C9 equatorial; C13 on C12 equatorial; N16 on C17 equatorial; O11 on C12 equatorial; C18 on C17 equatorial | 0.160 |
| 4 | H25-O1-N2-C3 125°; O1-N2-C3-C4 169°; C6-C7-O8-C9 115°; C7-O8-C9-C10 -80°; C7-C19-C20-F21 179° | 0.246 |
| 5 | H25-O1-N2-C3 122°; O1-N2-C3-C4 57°; C6-C7-O8-C9 64°; C7-O8-C9-C10 -179°; C7-C19-C20-F21 59° | 0.255 |